Effects of one substituent (calculated, gas phase, 298.15 K, from a machine-learned potential, ±0.03 eV):

Bond dissociation enthalpy

| substituent | molecule | product | bond dissociation enthalpy (eV) |
| --- | --- | --- | --- |
| aminomethyl | CCCc1cccc(CN)c1 | CCCc1c[c]cc(CN)c1 + [H] | 4.870 |
| mercapto | CCCc1cccc(S)c1 | CCCc1c[c]cc(S)c1 + [H] | 4.876 |
| acetyl | CCCc1cccc(C(C)=O)c1 | CCCc1c[c]cc(C(C)=O)c1 + [H] | 4.886 |
| ethynyl | C#Cc1cccc(CCC)c1 | C#Cc1c[c]cc(CCC)c1 + [H] | 4.887 |
| methylsulfonyl | CCCc1cccc(S(C)(=O)=O)c1 | CCCc1c[c]cc(S(C)(=O)=O)c1 + [H] | 4.900 |

| substituent | molecule | product | bond dissociation enthalpy (eV) |
| --- | --- | --- | --- |
| H | CN(C)C(=O)CCc1ccccc1 | C[N]C + O=[C]CCc1ccccc1 | 3.950 |
| trifluoromethyl | CN(CC(F)(F)F)C(=O)CCc1ccccc1 | C[N]CC(F)(F)F + O=[C]CCc1ccccc1 | 3.965 |
| cyclopropyl | CN(CC1CC1)C(=O)CCc1ccccc1 | C[N]CC1CC1 + O=[C]CCc1ccccc1 | 3.994 |
| methylsulfonyl | CN(CS(C)(=O)=O)C(=O)CCc1ccccc1 | C[N]CS(C)(=O)=O + O=[C]CCc1ccccc1 | 4.067 |
| acetamido | CC(=O)NCN(C)C(=O)CCc1ccccc1 | C[N]CNC(C)=O + O=[C]CCc1ccccc1 | 4.095 |

Hydrolysis of the C(=O)-N bond with O

| substituent | molecule | product | reaction enthalpy (eV) |
| --- | --- | --- | --- |
| methyl | CCC(=O)Nc1cccc(C=O)c1 | CCC(=O)O + Nc1cccc(C=O)c1 | 0.054 |
| cyclopropyl | O=Cc1cccc(NC(=O)CC2CC2)c1 | Nc1cccc(C=O)c1 + O=C(O)CC1CC1 | 0.121 |
| ethynyl | C#CCC(=O)Nc1cccc(C=O)c1 | C#CCC(=O)O + Nc1cccc(C=O)c1 | 0.225 |
| dimethylamino | CN(C)CC(=O)Nc1cccc(C=O)c1 | CN(C)CC(=O)O + Nc1cccc(C=O)c1 | 0.227 |
| chloro | O=Cc1cccc(NC(=O)CCl)c1 | Nc1cccc(C=O)c1 + O=C(O)CCl | 0.234 |